Calculated geometry (gas phase, Å, at the energy minimum)

CO[C@]1(N)CC[C@H](/C=N\O)[C@@](Cl)(/C=N/O)[C@H]1[C@@H](C)c1cccnc1, C16H23ClN4O3:

Rotational constants (GHz): 0.317, 0.193, 0.157

47
CO[C@]1(N)CC[C@H](/C=N\O)[C@@](Cl)(/C=N/O)[C@H]1[C@@H](C)c1cccnc1 C16H23ClN4O3
H 0.218 -2.501 -3.255
H -1.223 -1.035 -2.489
C -2.498 -1.088 3.219
C -1.242 -0.813 2.700
H 2.895 1.790 -0.221
C 0.713 2.279 -0.575
H -0.653 -0.000 3.101
H 0.459 2.667 -2.668
O -3.109 2.147 1.250
H 0.761 -2.268 0.374
N 2.768 3.550 -1.096
N -2.776 -2.928 1.711
C 0.775 0.554 -2.387
Cl 1.089 1.702 2.012
C 1.698 -1.513 2.098
C -3.230 -2.144 2.689
C 0.611 -1.404 1.022
C 1.241 -2.242 -2.971
H 1.831 -3.154 -2.951
C 0.447 -0.573 -1.410
H -1.810 0.544 0.100
H -4.215 -2.378 3.071
H 2.687 -1.408 1.653
H 1.861 0.627 -2.466
C 2.197 2.515 -0.616
O 1.308 -1.697 -1.671
H 1.639 -2.495 2.568
H 0.241 3.209 -0.260
C 0.303 1.203 0.455
C -1.199 1.272 0.620
C -0.756 -1.588 1.646
N -1.712 2.229 1.281
N -0.955 -0.879 -1.528
H 1.916 -0.090 0.003
H 2.385 5.203 -1.858
C -1.566 -2.643 1.224
H -1.219 -1.687 -0.982
H 1.661 -1.569 -3.721
H 1.594 -0.760 2.873
O 1.827 4.470 -1.590
H -3.371 2.902 1.782
H -0.901 1.828 -1.930
H 0.398 0.284 -3.376
C 0.188 1.888 -1.959
C 0.831 -0.197 0.053
H -1.204 -3.313 0.449
H -2.906 -0.495 4.025

CO[C@]1(N)CC[C@H](/C=N\O)[C@@](Cl)(/C=N/O)[C@@H]1[C@@H](C)c1cccnc1, C16H23ClN4O3:

Rotational constants (GHz): 0.339, 0.192, 0.158

47
CO[C@]1(N)CC[C@H](/C=N\O)[C@@](Cl)(/C=N/O)[C@@H]1[C@@H](C)c1cccnc1 C16H23ClN4O3
C 1.976 1.236 -1.895
H -3.344 1.938 -0.163
N -0.891 0.319 -2.652
H 1.846 1.828 1.938
H 1.094 3.974 2.967
N 2.325 -1.225 2.078
O 1.094 -4.565 1.079
C 1.211 2.511 1.389
Cl -0.371 -0.227 2.056
C -1.891 -2.162 -0.028
N 0.158 -4.257 2.081
H 0.852 -1.005 -1.343
H -1.235 -2.115 -2.074
C 0.322 -1.143 0.680
H -2.436 -3.102 -0.123
H 3.950 -1.468 2.951
O 3.622 -1.760 2.098
H 2.819 1.900 -1.708
H -3.136 1.429 -1.843
C 1.735 -1.552 1.002
H -0.391 5.472 1.652
C -0.014 3.118 -0.546
C 0.792 2.182 0.104
C -0.553 -3.243 1.773
H 2.347 0.330 -2.372
H 1.555 -5.314 1.463
C 1.292 0.912 -0.559
H -1.278 -2.972 2.529
C -1.783 -1.480 -1.376
H -0.352 2.942 -1.559
H 2.238 -2.171 0.262
C -3.062 1.106 -0.801
H -3.759 0.280 -0.634
H 2.101 0.568 0.089
N -0.434 4.264 -0.013
H -2.433 -1.532 0.680
H -0.623 1.291 -2.688
H -2.770 -1.311 -1.811
H 1.324 1.736 -2.605
C 0.789 3.701 1.967
H -1.754 0.217 -3.168
C 0.345 -0.326 -0.647
O -1.742 0.769 -0.441
C -0.037 4.539 1.234
C -1.051 -0.140 -1.288
H 0.045 -3.041 -0.240
C -0.493 -2.447 0.503

CO[C@]1(N)CC[C@H](F)[C@]1(N)N(C)C, C8H18FN3O:

Rotational constants (GHz): 0.952, 0.843, 0.754

31
CO[C@]1(N)CC[C@H](F)[C@]1(N)N(C)C C8H18FN3O
C 1.155 2.154 0.204
H -0.951 -2.108 -0.949
N -0.080 0.086 -2.346
H -2.642 -0.141 1.753
C 0.312 1.261 1.092
C -1.688 -0.657 1.946
H 1.553 1.837 -1.915
H -2.291 1.248 0.193
H -0.376 1.820 1.724
H 2.001 2.548 0.763
H -1.934 -2.650 0.401
N -1.481 1.232 -0.410
H -2.508 -1.307 -0.596
H -0.469 -0.834 -2.510
C 2.052 -1.495 0.137
C 0.588 0.089 -1.062
O 1.247 -1.170 -0.987
C 1.572 1.278 -0.982
H 0.541 2.984 -0.131
C -1.614 -1.772 -0.157
N -0.897 -0.889 0.749
H -1.119 -0.087 2.675
H -1.737 0.979 -1.353
H 0.611 0.233 -3.069
H 1.442 -1.678 1.017
H 2.579 0.888 -0.855
F 1.143 0.538 1.946
H 2.588 -2.397 -0.147
H 2.778 -0.713 0.362
C -0.446 0.345 0.115
H -1.929 -1.621 2.391

CO[C@]1(N)CC[C@H](F)[C@@]1(N)N(C)C, C8H18FN3O:

Rotational constants (GHz): 1.079, 0.789, 0.581

31
CO[C@]1(N)CC[C@H](F)[C@@]1(N)N(C)C C8H18FN3O
H -2.108 -0.385 2.517
O 0.329 1.452 -1.159
H -0.556 -2.737 -1.538
H -0.187 2.272 0.856
N -1.726 -0.137 -0.378
H 1.117 -2.897 -1.007
N 1.913 0.049 0.001
H 0.996 1.291 -3.122
C -1.020 -0.380 2.676
H 2.186 1.936 -1.967
H -1.898 0.837 -0.580
C -0.455 -0.307 0.296
H -0.825 0.134 3.616
H 1.567 -0.976 -2.316
H -0.686 -1.408 2.773
C 0.658 0.145 -0.687
H 2.691 0.334 -0.575
H -0.393 2.139 2.610
H -0.166 -0.655 -2.501
C -0.686 1.723 1.647
F -1.314 -2.523 0.724
H -1.771 1.862 1.540
H 1.889 0.573 0.866
C -0.172 -1.815 0.350
C 0.269 -2.219 -1.056
N -0.299 0.316 1.619
H 0.589 -2.023 1.097
H -2.483 -0.516 0.173
C 0.615 -0.915 -1.791
H 0.800 2.920 -2.453
C 1.125 1.908 -2.231

CO[C@]1(N)CC[C@@H](F)[C@]1(N)N(C)C, C8H18FN3O:

Rotational constants (GHz): 1.024, 0.809, 0.607

31
CO[C@]1(N)CC[C@@H](F)[C@]1(N)N(C)C C8H18FN3O
N -1.976 -0.867 0.220
C 1.429 0.576 0.892
H -1.882 -1.654 0.846
H 1.074 0.971 2.981
H 2.944 -0.189 -1.000
H -0.215 -1.841 -2.184
H 1.814 1.365 0.253
C -2.281 1.991 0.084
H -1.609 0.889 2.327
H -2.092 2.574 0.988
N 0.876 -0.180 -1.370
C -0.899 0.072 0.437
C 0.563 1.113 2.032
C 0.552 -0.375 0.043
C 2.224 -0.627 -1.687
H -0.678 -0.604 2.452
O -1.135 1.252 -0.302
H 0.313 -0.599 -3.315
H 0.304 -2.400 -0.077
H 1.684 -1.953 0.685
H 2.470 -0.300 -2.696
F 2.543 -0.097 1.406
H -1.995 -1.210 -0.729
C -0.751 0.350 1.933
H -3.137 1.336 0.246
N 0.706 -1.729 0.565
C -0.068 -0.754 -2.307
H -1.025 -0.244 -2.234
H 0.402 2.181 1.891
H 2.338 -1.720 -1.649
H -2.492 2.674 -0.733

CO[C@]1(N)CC[C@@H](F)[C@@]1(N)N(C)C, C8H18FN3O:

Rotational constants (GHz): 1.044, 0.819, 0.619

31
CO[C@]1(N)CC[C@@H](F)[C@@]1(N)N(C)C C8H18FN3O
H -2.031 -0.286 -1.317
H 0.672 2.211 1.258
F 1.497 -1.857 1.019
O -1.362 1.322 0.131
H -2.916 2.567 0.434
C 0.570 1.198 1.640
N 0.934 0.937 -1.193
H 1.414 0.594 -2.014
C 0.456 -0.165 -0.368
H 1.193 -1.520 -2.661
H -0.999 -0.267 -2.756
C -0.434 0.447 0.757
H 0.218 1.255 2.670
H 1.490 -2.522 -1.216
H -2.698 1.345 1.711
N -0.199 -1.279 -1.052
H 2.705 1.114 1.230
H -1.610 2.751 1.619
C 1.699 -0.615 0.418
C 0.718 -2.085 -1.843
H -1.809 -1.762 -2.270
C -2.188 2.030 1.036
N -1.130 -0.568 1.508
H 0.155 -2.898 -2.299
H -0.596 -0.846 2.318
H -1.240 -1.391 0.925
C -1.319 -0.867 -1.892
H 2.191 -0.073 2.421
H 2.562 -0.722 -0.237
C 1.901 0.438 1.504
H 0.155 1.513 -1.482